Calculated positions (bohr), a relaxed molecule. Atoms in the order of the SMILES, hydrogens last

26
C9H10N2O4S
C 3.527 2.623 5.807
S 6.028 1.267 4.089
O 7.128 3.144 2.480
O 7.594 -0.163 5.770
C 4.519 -0.942 2.056
N 2.166 -1.288 2.171
C 1.071 -3.101 0.401
C -0.959 -1.829 -1.131
C -3.062 -0.789 0.076
C -4.937 0.408 -1.306
C -4.672 0.544 -3.912
N -6.654 1.806 -5.391
O -6.371 1.917 -7.680
O -8.461 2.666 -4.239
C -2.612 -0.462 -5.166
C -0.747 -1.651 -3.746
H 2.229 3.532 4.507
H 2.594 1.167 6.908
H 4.433 4.007 7.030
H 5.842 -1.879 0.773
H 2.499 -3.929 -0.843
H 0.241 -4.612 1.532
H -3.217 -0.912 2.109
H -6.578 1.223 -0.415
H -2.485 -0.305 -7.192
H 0.886 -2.441 -4.689

Bonds of each atom but hydrogen, with their lengths:
C1: S2 3.323, H17 2.050, H18 2.050, H19 2.057
S2: C1 3.323, O3 2.706, O4 2.706, C5 3.360
O3: S2 2.706
O4: S2 2.706
C5: S2 3.360, N6 2.381, H20 2.067
N6: C5 2.381, C7 2.760
C7: N6 2.760, C8 2.844, H21 2.067, H22 2.062
C8: C7 2.844, C9 2.638, C16 2.630
C9: C8 2.638, C10 2.619, H23 2.043
C10: C9 2.619, C11 2.623, H24 2.037
C11: C10 2.623, N12 2.776, C15 2.613
N12: C11 2.776, O13 2.309, O14 2.309
O13: N12 2.309
O14: N12 2.309
C15: C11 2.613, C16 2.628, H25 2.036
C16: C8 2.630, C15 2.628, H26 2.045

Double bonds: S2=O3, S2=O4, C5=N6, N12=O13
Aromatic bonds: C8:C9, C8:C16, C9:C10, C10:C11, C11:C15, C15:C16

SMILES: CS(=O)(=O)/C=N/Cc1ccc([N+](=O)[O-])cc1